# Bond dissociation enthalpy by substituent, calculated (gas phase, 298.15 K, from a machine-learned potential, ±1.9 kJ/mol)

| substituent | molecule | product | bond dissociation enthalpy (kJ/mol) |
| --- | --- | --- | --- |
| bromo | CC(C)C(C)CCBr | CC(C)[CH]CCBr + [CH3] | 364.8 |
| H | CCC(C)C(C)C | CC[CH]C(C)C + [CH3] | 363.5 |
| methyl | CCCC(C)C(C)C | CCC[CH]C(C)C + [CH3] | 362.6 |
| acetoxy | CC(=O)OCCC(C)C(C)C | CC(=O)OCC[CH]C(C)C + [CH3] | 364.0 |
| fluoro | CC(C)C(C)CCF | CC(C)[CH]CCF + [CH3] | 363.4 |
| vinyl | C=CCCC(C)C(C)C | C=CCC[CH]C(C)C + [CH3] | 364.4 |
| ethyl | CCCCC(C)C(C)C | CCCC[CH]C(C)C + [CH3] | 364.6 |
| chloro | CC(C)C(C)CCCl | CC(C)[CH]CCCl + [CH3] | 364.5 |
| dimethylamino | CC(C)C(C)CCN(C)C | CC(C)[CH]CCN(C)C + [CH3] | 366.2 |
| hydroxymethyl | CC(C)C(C)CCCO | CC(C)[CH]CCCO + [CH3] | 362.1 |
| phenyl | CC(C)C(C)CCc1ccccc1 | CC(C)[CH]CCc1ccccc1 + [CH3] | 364.6 |
| tert-butyl | CC(C)C(C)CCC(C)(C)C | CC(C)[CH]CCC(C)(C)C + [CH3] | 363.3 |
| nitro | CC(C)C(C)CC[N+](=O)[O-] | CC(C)[CH]CC[N+](=O)[O-] + [CH3] | 366.6 |
| trifluoromethyl | CC(C)C(C)CCC(F)(F)F | CC(C)[CH]CCC(F)(F)F + [CH3] | 364.3 |
| formyl | CC(C)C(C)CCC=O | CC(C)[CH]CCC=O + [CH3] | 362.8 |
| methylsulfonyl | CC(C)C(C)CCS(C)(=O)=O | CC(C)[CH]CCS(C)(=O)=O + [CH3] | 366.4 |
| amino | CC(C)C(C)CCN | CC(C)[CH]CCN + [CH3] | 363.0 |
| acetyl | CC(=O)CCC(C)C(C)C | CC(=O)CC[CH]C(C)C + [CH3] | 364.3 |
| ethynyl | C#CCCC(C)C(C)C | C#CCC[CH]C(C)C + [CH3] | 365.6 |
| isopropyl | CC(C)CCC(C)C(C)C | CC(C)[CH]CCC(C)C + [CH3] | 365.6 |
| carboxy | CC(C)C(C)CCC(=O)O | CC(C)[CH]CCC(=O)O + [CH3] | 363.8 |
| carbamoyl | CC(C)C(C)CCC(N)=O | CC(C)[CH]CCC(N)=O + [CH3] | 364.0 |
| cyclopropyl | CC(C)C(C)CCC1CC1 | CC(C)[CH]CCC1CC1 + [CH3] | 363.2 |
| hydroxy | CC(C)C(C)CCO | CC(C)[CH]CCO + [CH3] | 362.0 |
| methoxycarbonyl | COC(=O)CCC(C)C(C)C | COC(=O)CC[CH]C(C)C + [CH3] | 364.1 |
| acetamido | CC(=O)NCCC(C)C(C)C | CC(=O)NCC[CH]C(C)C + [CH3] | 364.0 |
| aminomethyl | CC(C)C(C)CCCN | CC(C)[CH]CCCN + [CH3] | 362.3 |
| benzyl | CC(C)C(C)CCCc1ccccc1 | CC(C)[CH]CCCc1ccccc1 + [CH3] | 361.3 |
| methylthio | CSCCC(C)C(C)C | CSCC[CH]C(C)C + [CH3] | 364.0 |
| cyano | CC(C)C(C)CCC#N | CC(C)[CH]CCC#N + [CH3] | 367.4 |
| mercapto | CC(C)C(C)CCS | CC(C)[CH]CCS + [CH3] | 363.5 |
| methoxy | COCCC(C)C(C)C | COCC[CH]C(C)C + [CH3] | 365.4 |